Computed electron affinities of radicals (gas phase, 298.15 K, ±0.02 eV)

| radical | anion | electron affinity (eV) |
| --- | --- | --- |
| CSC1CCC[C]1C#N | CSC1CCC[C-]1C#N | 1.581 |
| C[C](O)C(=O)OCC=O | C[C-](O)C(=O)OCC=O | 1.594 |
| N#C[C](Br)CS | N#C[C-](Br)CS | 2.263 |
| CC(O)C(=O)O[CH]C=O | CC(O)C(=O)O[CH-]C=O | 2.353 |
| CC([O])C(=O)OCC=O | CC([O-])C(=O)OCC=O | 2.674 |
| N#Cc1cc(F)c([O])o1 | N#Cc1cc(F)c([O-])o1 | 2.781 |
| [S]c1cc(Br)ccn1 | [S-]c1cc(Br)ccn1 | 2.908 |
| N#CC(Br)C[S] | N#CC(Br)C[S-] | 2.939 |
| C=CCCP([O])(=O)O | C=CCCP(=O)([O-])O | 4.234 |
| N#CN(CO)C([O])=O | N#CN(CO)C(=O)[O-] | 4.749 |